Enthalpies of isomers of C7H14N2O3 (computed, isolated molecules, 298.15 K, from a machine-learned potential, ±0.9 kJ/mol)

isomer: enthalpy above the lowest of these (kJ/mol)
COC[C@@H]1C[C@H]([N+](=O)[O-])C[C@H]1N: 0.0
COC[C@@H]1C[C@H]([N+](=O)[O-])C[C@@H]1N: 0.7
COC[C@@H]1C[C@@H]([N+](=O)[O-])C[C@H]1N: 0.9
COC[C@@H]1C[C@@H]([N+](=O)[O-])C[C@@H]1N: 2.8